Bond dissociation enthalpy by substituent (calculated, gas phase, 298.15 K, machine-learned potential, ±0.5 kcal/mol):

{"substituent": "nitro", "molecule": "CCc1cccc([N+](=O)[O-])n1", "product": "CCc1c[c]cc([N+](=O)[O-])n1 + [H]", "bond_dissociation_enthalpy_kcal_per_mol": 112.9}
{"substituent": "carbamoyl", "molecule": "CCc1cccc(C(N)=O)n1", "product": "CCc1c[c]cc(C(N)=O)n1 + [H]", "bond_dissociation_enthalpy_kcal_per_mol": 112.1}
{"substituent": "mercapto", "molecule": "CCc1cccc(S)n1", "product": "CCc1c[c]cc(S)n1 + [H]", "bond_dissociation_enthalpy_kcal_per_mol": 112.0}
{"substituent": "aminomethyl", "molecule": "CCc1cccc(CN)n1", "product": "CCc1c[c]cc(CN)n1 + [H]", "bond_dissociation_enthalpy_kcal_per_mol": 111.6}
{"substituent": "phenyl", "molecule": "CCc1cccc(-c2ccccc2)n1", "product": "CCc1c[c]cc(-c2ccccc2)n1 + [H]", "bond_dissociation_enthalpy_kcal_per_mol": 111.8}
{"substituent": "acetamido", "molecule": "CCc1cccc(NC(C)=O)n1", "product": "CCc1c[c]cc(NC(C)=O)n1 + [H]", "bond_dissociation_enthalpy_kcal_per_mol": 112.2}
{"substituent": "acetyl", "molecule": "CCc1cccc(C(C)=O)n1", "product": "CCc1c[c]cc(C(C)=O)n1 + [H]", "bond_dissociation_enthalpy_kcal_per_mol": 111.9}
{"substituent": "formyl", "molecule": "CCc1cccc(C=O)n1", "product": "CCc1c[c]cc(C=O)n1 + [H]", "bond_dissociation_enthalpy_kcal_per_mol": 112.1}
{"substituent": "amino", "molecule": "CCc1cccc(N)n1", "product": "CCc1c[c]cc(N)n1 + [H]", "bond_dissociation_enthalpy_kcal_per_mol": 111.9}
{"substituent": "ethynyl", "molecule": "C#Cc1cccc(CC)n1", "product": "C#Cc1c[c]cc(CC)n1 + [H]", "bond_dissociation_enthalpy_kcal_per_mol": 112.1}
{"substituent": "chloro", "molecule": "CCc1cccc(Cl)n1", "product": "CCc1c[c]cc(Cl)n1 + [H]", "bond_dissociation_enthalpy_kcal_per_mol": 112.4}
{"substituent": "benzyl", "molecule": "CCc1cccc(Cc2ccccc2)n1", "product": "CCc1c[c]cc(Cc2ccccc2)n1 + [H]", "bond_dissociation_enthalpy_kcal_per_mol": 111.7}
{"substituent": "carboxy", "molecule": "CCc1cccc(C(=O)O)n1", "product": "CCc1c[c]cc(C(=O)O)n1 + [H]", "bond_dissociation_enthalpy_kcal_per_mol": 112.5}
{"substituent": "isopropyl", "molecule": "CCc1cccc(C(C)C)n1", "product": "CCc1c[c]cc(C(C)C)n1 + [H]", "bond_dissociation_enthalpy_kcal_per_mol": 111.6}
{"substituent": "H", "molecule": "CCc1ccccn1", "product": "CCc1c[c]ccn1 + [H]", "bond_dissociation_enthalpy_kcal_per_mol": 111.7}
{"substituent": "trifluoromethyl", "molecule": "CCc1cccc(C(F)(F)F)n1", "product": "CCc1c[c]cc(C(F)(F)F)n1 + [H]", "bond_dissociation_enthalpy_kcal_per_mol": 112.5}
{"substituent": "cyano", "molecule": "CCc1cccc(C#N)n1", "product": "CCc1c[c]cc(C#N)n1 + [H]", "bond_dissociation_enthalpy_kcal_per_mol": 112.7}
{"substituent": "hydroxymethyl", "molecule": "CCc1cccc(CO)n1", "product": "CCc1c[c]cc(CO)n1 + [H]", "bond_dissociation_enthalpy_kcal_per_mol": 112.1}
{"substituent": "ethyl", "molecule": "CCc1cccc(CC)n1", "product": "CCc1c[c]cc(CC)n1 + [H]", "bond_dissociation_enthalpy_kcal_per_mol": 111.6}
{"substituent": "acetoxy", "molecule": "CCc1cccc(OC(C)=O)n1", "product": "CCc1c[c]cc(OC(C)=O)n1 + [H]", "bond_dissociation_enthalpy_kcal_per_mol": 112.5}

{"substituent": "methyl", "molecule": "CCNC(=O)c1cccc(O)c1", "product": "CCN[C]=O + Oc1c[c]ccc1", "bond_dissociation_enthalpy_kcal_per_mol": 101.5}
{"substituent": "chloro", "molecule": "O=C(NCCl)c1cccc(O)c1", "product": "O=[C]NCCl + Oc1c[c]ccc1", "bond_dissociation_enthalpy_kcal_per_mol": 102.7}
{"substituent": "carboxy", "molecule": "O=C(O)CNC(=O)c1cccc(O)c1", "product": "O=[C]NCC(=O)O + Oc1c[c]ccc1", "bond_dissociation_enthalpy_kcal_per_mol": 102.7}
{"substituent": "carbamoyl", "molecule": "NC(=O)CNC(=O)c1cccc(O)c1", "product": "NC(=O)CN[C]=O + Oc1c[c]ccc1", "bond_dissociation_enthalpy_kcal_per_mol": 102.9}
{"substituent": "tert-butyl", "molecule": "CC(C)(C)CNC(=O)c1cccc(O)c1", "product": "CC(C)(C)CN[C]=O + Oc1c[c]ccc1", "bond_dissociation_enthalpy_kcal_per_mol": 101.6}
{"substituent": "benzyl", "molecule": "O=C(NCCc1ccccc1)c1cccc(O)c1", "product": "O=[C]NCCc1ccccc1 + Oc1c[c]ccc1", "bond_dissociation_enthalpy_kcal_per_mol": 102.4}
{"substituent": "vinyl", "molecule": "C=CCNC(=O)c1cccc(O)c1", "product": "C=CCN[C]=O + Oc1c[c]ccc1", "bond_dissociation_enthalpy_kcal_per_mol": 101.6}
{"substituent": "bromo", "molecule": "O=C(NCBr)c1cccc(O)c1", "product": "O=[C]NCBr + Oc1c[c]ccc1", "bond_dissociation_enthalpy_kcal_per_mol": 102.9}
{"substituent": "dimethylamino", "molecule": "CN(C)CNC(=O)c1cccc(O)c1", "product": "CN(C)CN[C]=O + Oc1c[c]ccc1", "bond_dissociation_enthalpy_kcal_per_mol": 101.0}
{"substituent": "isopropyl", "molecule": "CC(C)CNC(=O)c1cccc(O)c1", "product": "CC(C)CN[C]=O + Oc1c[c]ccc1", "bond_dissociation_enthalpy_kcal_per_mol": 101.7}
{"substituent": "methylthio", "molecule": "CSCNC(=O)c1cccc(O)c1", "product": "CSCN[C]=O + Oc1c[c]ccc1", "bond_dissociation_enthalpy_kcal_per_mol": 101.8}
{"substituent": "ethynyl", "molecule": "C#CCNC(=O)c1cccc(O)c1", "product": "C#CCN[C]=O + Oc1c[c]ccc1", "bond_dissociation_enthalpy_kcal_per_mol": 102.1}
{"substituent": "trifluoromethyl", "molecule": "O=C(NCC(F)(F)F)c1cccc(O)c1", "product": "O=[C]NCC(F)(F)F + Oc1c[c]ccc1", "bond_dissociation_enthalpy_kcal_per_mol": 102.8}
{"substituent": "aminomethyl", "molecule": "NCCNC(=O)c1cccc(O)c1", "product": "NCCN[C]=O + Oc1c[c]ccc1", "bond_dissociation_enthalpy_kcal_per_mol": 101.7}
{"substituent": "ethyl", "molecule": "CCCNC(=O)c1cccc(O)c1", "product": "CCCN[C]=O + Oc1c[c]ccc1", "bond_dissociation_enthalpy_kcal_per_mol": 101.5}
{"substituent": "acetyl", "molecule": "CC(=O)CNC(=O)c1cccc(O)c1", "product": "CC(=O)CN[C]=O + Oc1c[c]ccc1", "bond_dissociation_enthalpy_kcal_per_mol": 102.6}
{"substituent": "methylsulfonyl", "molecule": "CS(=O)(=O)CNC(=O)c1cccc(O)c1", "product": "CS(=O)(=O)CN[C]=O + Oc1c[c]ccc1", "bond_dissociation_enthalpy_kcal_per_mol": 103.7}
{"substituent": "acetoxy", "molecule": "CC(=O)OCNC(=O)c1cccc(O)c1", "product": "CC(=O)OCN[C]=O + Oc1c[c]ccc1", "bond_dissociation_enthalpy_kcal_per_mol": 102.4}
{"substituent": "hydroxymethyl", "molecule": "O=C(NCCO)c1cccc(O)c1", "product": "O=[C]NCCO + Oc1c[c]ccc1", "bond_dissociation_enthalpy_kcal_per_mol": 102.5}
{"substituent": "methoxycarbonyl", "molecule": "COC(=O)CNC(=O)c1cccc(O)c1", "product": "COC(=O)CN[C]=O + Oc1c[c]ccc1", "bond_dissociation_enthalpy_kcal_per_mol": 102.6}

{"substituent": "H", "molecule": "c1ccc(Cc2cccs2)cc1", "product": "[c]1ccccc1Cc1cccs1 + [H]", "bond_dissociation_enthalpy_kcal_per_mol": 112.8}
{"substituent": "cyclobutyl", "molecule": "c1ccc(C(c2cccs2)C2CCC2)cc1", "product": "[c]1ccccc1C(c1cccs1)C1CCC1 + [H]", "bond_dissociation_enthalpy_kcal_per_mol": 113.0}
{"substituent": "methoxycarbonyl", "molecule": "COC(=O)C(c1ccccc1)c1cccs1", "product": "COC(=O)C(c1[c]cccc1)c1cccs1 + [H]", "bond_dissociation_enthalpy_kcal_per_mol": 112.8}
{"substituent": "allyl", "molecule": "C=CCC(c1ccccc1)c1cccs1", "product": "C=CCC(c1[c]cccc1)c1cccs1 + [H]", "bond_dissociation_enthalpy_kcal_per_mol": 111.9}
{"substituent": "chloromethyl", "molecule": "ClCC(c1ccccc1)c1cccs1", "product": "ClCC(c1[c]cccc1)c1cccs1 + [H]", "bond_dissociation_enthalpy_kcal_per_mol": 111.8}
{"substituent": "nitro", "molecule": "O=[N+]([O-])C(c1ccccc1)c1cccs1", "product": "O=[N+]([O-])C(c1[c]cccc1)c1cccs1 + [H]", "bond_dissociation_enthalpy_kcal_per_mol": 113.2}